## Computed geometry and vibrations of COCN[C@@H](NC(C)=O)C(=O)O, C6H12N2O4 (isolated molecules, Å, at the energy minimum)

Harmonic vibrations (cm^-1): 48, 59, 70, 90, 114, 131, 133, 199, 230, 239, 290, 298, 332, 368, 448, 520, 560, 578, 616, 646, 664, 695, 783, 889, 928, 946, 985, 1018, 1051, 1066, 1103, 1120, 1182, 1199, 1220, 1240, 1266, 1294, 1337, 1376, 1380, 1413, 1426, 1477, 1481, 1482, 1492, 1502, 1516, 1522, 1532, 1561, 1690, 1838, 3001, 3006, 3031, 3059, 3061, 3064, 3146, 3149, 3154, 3330, 3564, 3576
Zero-point energy: 519 kJ/mol
Entropy at 298.15 K (vibrations below 60 cm^-1 counted as 60): 480.3 J/(mol K)
Rotational constants (GHz): 1.098, 0.709, 0.467

24
COCN[C@@H](NC(C)=O)C(=O)O
H -2.314 -2.622 -1.988
H -2.153 -0.498 0.107
O 0.249 3.127 -1.514
H 1.926 -1.353 2.641
C 0.395 2.680 -0.409
H -0.731 -3.320 -1.592
C 2.269 -0.912 1.707
H -1.850 -2.862 -0.289
C -0.274 1.369 0.038
H 2.202 -1.648 0.910
O 1.147 3.261 0.514
H -2.641 -0.341 -1.598
H 0.699 -0.474 -0.306
C -1.795 -0.298 -0.909
N -1.211 0.985 -0.963
H -0.774 1.545 0.995
O -0.862 -1.325 -1.278
H 1.210 2.675 1.305
C 1.447 0.315 1.435
H -0.936 1.306 -1.880
N 0.755 0.344 0.283
O 1.413 1.257 2.232
H 3.306 -0.614 1.842
C -1.478 -2.596 -1.283